## Isomers, calculated (isolated molecules, 298.15 K)

### C19H35NO2S (±0.3 kcal/mol)

isomer: ΔH relative to the lowest isomer listed (kcal/mol)
CS[C@H]1[C@H](COC2CCCCCCC2)[C@@H]2NCCC[C@H]2C[C@H]1O: 4.5
CS[C@H]1[C@H](COC2CCCCCCC2)[C@@H]2NCCC[C@@H]2C[C@H]1O: 4.3
CS[C@H]1[C@@H](COC2CCCCCCC2)[C@H]2NCCC[C@H]2C[C@H]1O: 0.1
CS[C@H]1[C@H](COC2CCCCCCC2)[C@H]2NCCC[C@H]2C[C@H]1O: 0.0

### C7H6ClN (±0.4 kcal/mol)

C#CCc1ccc(Cl)[nH]1: 40.2
CC#Cc1ccc(Cl)[nH]1: 33.6
C=Cc1cccnc1Cl: 7.7
N=Cc1ccc(Cl)cc1: 0.0

### C13H18N4O4S2 (±0.3 kcal/mol)

C#C[C@]1(O)C[C@]1(CS(N)(=O)=O)[C@@H](S)C[C@@]1(NC(C)=O)N[C@@H]1C#N: 3.4
C#C[C@]1(O)C[C@]1(CS(N)(=O)=O)[C@@H](S)C[C@@]1(NC(C)=O)N[C@H]1C#N: 1.5
C#C[C@]1(O)C[C@]1(CS(N)(=O)=O)[C@H](S)C[C@]1(NC(C)=O)N[C@@H]1C#N: 0.3
C#C[C@]1(O)C[C@]1(CS(N)(=O)=O)[C@H](S)C[C@]1(NC(C)=O)N[C@H]1C#N: 0.0

### C5H9NO4S (±0.2 kcal/mol)

CS(=O)(=O)[C@H](O)/C=C/C(N)=O: 1.1
CS(=O)(=O)[C@H](O)/C=C\C(N)=O: 0.0

### C15H23N3O2S (±0.3 kcal/mol)

CSc1cc(NO)[nH]c1C(=O)N[C@H]1CCC[C@H]2CCC[C@H]21: 1.1
CSc1cc(NO)[nH]c1C(=O)N[C@H]1CCC[C@@H]2CCC[C@@H]21: 0.9
CSc1cc(NO)[nH]c1C(=O)N[C@H]1CCC[C@@H]2CCC[C@H]21: 0.1
CSc1cc(NO)[nH]c1C(=O)N[C@H]1CCC[C@H]2CCC[C@@H]21: 0.0

### C6H7NOS (±0.4 kcal/mol)

Sc1cc(C2CC2)no1: 66.7
C=CCc1cc(S)on1: 61.0
COc1cncc(S)c1: 28.7
NCc1cscc1C=O: 22.3
OCc1cncc(S)c1: 22.1
CSc1ccc(C=O)[nH]1: 19.8
CSc1cncc(O)c1: 19.2
CC(=O)Cc1cncs1: 17.0
CC(=O)c1ccc(N)s1: 13.5
CC(=O)c1cscc1N: 11.1
CC(=O)Nc1ccsc1: 6.1
Cc1cscc1C(N)=O: 0.0

### C9H9NO2 (±0.5 kcal/mol)

C#CCC(=O)/C=C\[C@H](O)CC#N: 63.2
O=C/C=C/[C@H](O)c1ccncc1: 25.7
O=C(/C=C/CO)c1ccncc1: 23.4
N#Cc1ccc(CC(O)O)cc1: 0.0

### C14H27N3 (±0.7 kcal/mol)

C=CN[C@H]1C[C@H](N)CC[C@H]2CCN[C@@H](CC)[C@@H]21: 21.5
C1CCC(CN[C@]23CCCN[C@H]2CNC3)CC1: 13.8
Cc1cc(N)nn1[C@H](CC(C)(C)C)C(C)(C)C: 0.0